## Calculated electron affinities of radicals (gas phase, 298.15 K, ±1.9 kJ/mol)

radical: anion | electron affinity (kJ/mol)
[NH]CC1CC(S)CO1: [NH-]CC1CC(S)CO1 | 107.4
NCC1CC([S])CO1: NCC1CC([S-])CO1 | 230.1
[NH]CC1COC(Br)C1: [NH-]CC1COC(Br)C1 | 117.6